Calculated conformers (gas phase, atoms numbered as in the SMILES, hydrogens last, from a machine-learned potential, ±0.1 kcal/mol):

CCCC/C(=C/CO)c1ccc(C(N)=O)c(S)c1

conformer: shape | ΔE (kcal/mol)
- 1: C1-C2-C3-C4 -179°; C2-C3-C4-C5 -179°; C3-C4-C5-C6 -113°; C5-C6-C7-O8 129°; C6-C7-O8-H31 -60° | 0.00
- 2: C1-C2-C3-C4 65°; C2-C3-C4-C5 -180°; C3-C4-C5-C6 -114°; C5-C6-C7-O8 -102°; C6-C7-O8-H31 -169° | 0.66
- 3: C1-C2-C3-C4 179°; C2-C3-C4-C5 180°; C3-C4-C5-C6 -3°; C5-C6-C7-O8 101°; C6-C7-O8-H31 175° | 1.25
- 4: C1-C2-C3-C4 67°; C2-C3-C4-C5 178°; C3-C4-C5-C6 2°; C5-C6-C7-O8 -97°; C6-C7-O8-H31 -55° | 1.57
- 5: C1-C2-C3-C4 62°; C2-C3-C4-C5 68°; C3-C4-C5-C6 15°; C5-C6-C7-O8 -127°; C6-C7-O8-H31 61° | 2.27

CCCCC(=O)N(CNc1cnns1)c1cnnnc1

- 1: C1-C2-C3-C4 -180°; C2-C3-C4-C5 -68°; C3-C4-C5-O6 -32°; C4-C5-N7-C8 -176°; C5-N7-C8-N9 -67° | 0.00
- 2: C1-C2-C3-C4 -179°; C2-C3-C4-C5 74°; C3-C4-C5-O6 5°; C4-C5-N7-C8 -173°; C5-N7-C8-N9 -68° | 0.51
- 3: C1-C2-C3-C4 179°; C2-C3-C4-C5 55°; C3-C4-C5-O6 -107°; C4-C5-N7-C8 -171°; C5-N7-C8-N9 -68° | 0.71
- 4: C1-C2-C3-C4 179°; C2-C3-C4-C5 180°; C3-C4-C5-O6 -11°; C4-C5-N7-C8 177°; C5-N7-C8-N9 -121° | 1.86
- 5: C1-C2-C3-C4 -59°; C2-C3-C4-C5 -65°; C3-C4-C5-O6 -32°; C4-C5-N7-C8 -176°; C5-N7-C8-N9 70° | 2.17

CCCC[C@]1(C(=O)OCN)Cc2n[nH]nc21

- 1: C1-C2-C3-C4 64°; C2-C3-C4-C5 175°; C3-C4-C5-C6 58°; C4-C5-C6-O7 -121°; C5-C6-O8-C9 179° | 0.00
- 2: C1-C2-C3-C4 179°; C2-C3-C4-C5 178°; C3-C4-C5-C6 57°; C4-C5-C6-O7 -120°; C5-C6-O8-C9 179° | 0.91
- 3: C1-C2-C3-C4 -173°; C2-C3-C4-C5 -71°; C3-C4-C5-C6 66°; C4-C5-C6-O7 -126°; C5-C6-O8-C9 179° | 1.97
- 4: C1-C2-C3-C4 -64°; C2-C3-C4-C5 -175°; C3-C4-C5-C6 -172°; C4-C5-C6-O7 -110°; C5-C6-O8-C9 179° | 2.22
- 5: C1-C2-C3-C4 -177°; C2-C3-C4-C5 -63°; C3-C4-C5-C6 -55°; C4-C5-C6-O7 -74°; C5-C6-O8-C9 -174° | 2.42